## Calculated enthalpies of isomers (gas phase, 298.15 K)

### C5H8ClNO2 (±0.8 kJ/mol)

isomer	ΔH relative to the lowest isomer listed (kJ/mol)
CO/C(CC=O)=N\CCl	21
CO/C(CC=O)=N/CCl	0

### C10H13BrO (±2 kJ/mol)

isomer	ΔH relative to the lowest isomer listed (kJ/mol)
C=CCCC[C@H](Br)c1ccco1	125
O[C@H](Br)CCCc1ccccc1	0

### C8H13NO3 (±0.9 kJ/mol)

isomer	ΔH relative to the lowest isomer listed (kJ/mol)
CCC(=O)/C=C/[C@H](O)NC(C)=O	1
CCC(=O)/C=C\[C@H](O)NC(C)=O	0

### C8H12O3 (±0.9 kJ/mol)

isomer	ΔH relative to the lowest isomer listed (kJ/mol)
C=C[C@H]1C[C@H](OC(C)=O)CO1	0
C=C[C@H]1C[C@@H](OC(C)=O)CO1	2

### C3H7NS (±0.6 kJ/mol)

isomer	ΔH relative to the lowest isomer listed (kJ/mol)
C/C=N/CS	0
C/C=N\CS	13

### C14H14N2O3 (±1.2 kJ/mol)

isomer	ΔH relative to the lowest isomer listed (kJ/mol)
C[C@](Oc1nccc2ccccc12)(C(N)=O)[C@H]1CO1	1
C[C@](Oc1nccc2ccccc12)(C(N)=O)[C@@H]1CO1	0

### C10H9F3O3 (±1.1 kJ/mol)

isomer	ΔH relative to the lowest isomer listed (kJ/mol)
O/C(=C/Oc1ccccc1)COC(F)(F)F	11
O/C(=C\Oc1ccccc1)COC(F)(F)F	0

### C10H10F2OS (±1 kJ/mol)

isomer	ΔH relative to the lowest isomer listed (kJ/mol)
O=C1[C@H](c2cccs2)CC[C@H]1C(F)F	0
O=C1[C@@H](C(F)F)CC[C@H]1c1cccs1	2